## Reaction energies (calculated, gas phase, 298.15 K, from a machine-learned potential, ±0.7 kcal/mol)

{"reaction": "NC(=O)c1cc(C=O)nc(S)n1 + methylamine, CN ⇌ CN=Cc1cc(C(N)=O)nc(S)n1 + water, O", "heat_of_reaction_kcal_per_mol": -8.3}
{"reaction": "NC(=O)c1nc(O)cc(C(=O)O)n1 + water, O ⇌ ammonia, N + O=C(O)c1cc(O)nc(C(=O)O)n1", "heat_of_reaction_kcal_per_mol": 5.2}
{"reaction": "NCc1nc(N)cc(Br)n1 + hydrogen chloride, Cl ⇌ NCc1nc(N)cc(Cl)n1 + hydrogen bromide, Br", "heat_of_reaction_kcal_per_mol": 0.5}
{"reaction": "NCc1nc(O)cc(Cc2ccccc2)n1 + nitric acid, O[N+](=O)[O-] ⇌ NCc1nc(O)cc(Cc2ccccc2[N+](=O)[O-])n1 + water, O", "heat_of_reaction_kcal_per_mol": -28.2}
{"reaction": "Nc1cc(F)nc(Br)n1 + hydrogen chloride, Cl ⇌ Nc1cc(F)nc(Cl)n1 + hydrogen bromide, Br", "heat_of_reaction_kcal_per_mol": 0.1}
{"reaction": "Nc1cc(O)nc(Br)n1 + nitric acid, O[N+](=O)[O-] ⇌ Nc1nc(Br)nc(O)c1[N+](=O)[O-] + water, O", "heat_of_reaction_kcal_per_mol": -28.9}